# Computed enthalpies of homolysis of CC(=O)N=Cc1ccc(F)cc1 (gas phase, 298.15 K, from a machine-learned potential, ±0.5 kcal/mol)

{"bond": "C-C", "radicals_formed": "methyl radical ([CH3]) + O=[C]N=Cc1ccc(F)cc1", "enthalpy_of_homolysis_kcal_per_mol": 67.6}
{"bond": "C-N", "radicals_formed": "acetyl radical (C[C]=O) + [N]=Cc1ccc(F)cc1", "enthalpy_of_homolysis_kcal_per_mol": 78.6}
{"bond": "C-C", "radicals_formed": "[CH]=NC(C)=O + Fc1cc[c]cc1", "enthalpy_of_homolysis_kcal_per_mol": 108.9}
{"bond": "C-F", "radicals_formed": "CC(=O)N=Cc1cc[c]cc1 + fluorine atom ([F])", "enthalpy_of_homolysis_kcal_per_mol": 126.7}
{"bond": "C-H", "radicals_formed": "[CH2]C(=O)N=Cc1ccc(F)cc1 + hydrogen atom ([H])", "enthalpy_of_homolysis_kcal_per_mol": 96.7}
{"bond": "C-H", "radicals_formed": "CC(=O)N=[C]c1ccc(F)cc1 + hydrogen atom ([H])", "enthalpy_of_homolysis_kcal_per_mol": 99.5}
{"bond": "C-H", "radicals_formed": "CC(=O)N=Cc1[c]cc(F)cc1 + hydrogen atom ([H])", "enthalpy_of_homolysis_kcal_per_mol": 113.7}
{"bond": "C-H", "radicals_formed": "CC(=O)N=Cc1c[c]c(F)cc1 + hydrogen atom ([H])", "enthalpy_of_homolysis_kcal_per_mol": 115.7}